Calculated bond dissociation enthalpy by substituent (isolated molecules, 298.15 K, from a machine-learned potential, ±2 kJ/mol):

substituent	molecule	product	bond dissociation enthalpy (kJ/mol)
dimethylphosphino	CN(C)c1ccc(P(C)C)[nH]1	CN(C)c1[c]cc(P(C)C)[nH]1 + [H]	497
methoxy	COc1ccc(N(C)C)[nH]1	COc1c[c]c(N(C)C)[nH]1 + [H]	498
cyclopropyl	CN(C)c1ccc(C2CC2)[nH]1	CN(C)c1[c]cc(C2CC2)[nH]1 + [H]	499
tert-butyl	CN(C)c1ccc(C(C)(C)C)[nH]1	CN(C)c1[c]cc(C(C)(C)C)[nH]1 + [H]	499
benzyl	CN(C)c1ccc(Cc2ccccc2)[nH]1	CN(C)c1[c]cc(Cc2ccccc2)[nH]1 + [H]	499
isopropyl	CC(C)c1ccc(N(C)C)[nH]1	CC(C)c1c[c]c(N(C)C)[nH]1 + [H]	499
aminomethyl	CN(C)c1ccc(CN)[nH]1	CN(C)c1[c]cc(CN)[nH]1 + [H]	499
methyl	Cc1ccc(N(C)C)[nH]1	Cc1c[c]c(N(C)C)[nH]1 + [H]	499
carbamoyl	CN(C)c1ccc(C(N)=O)[nH]1	CN(C)c1[c]cc(C(N)=O)[nH]1 + [H]	500
H	CN(C)c1ccc[nH]1	CN(C)c1[c]cc[nH]1 + [H]	500
phenyl	CN(C)c1ccc(-c2ccccc2)[nH]1	CN(C)c1[c]cc(-c2ccccc2)[nH]1 + [H]	500
methoxycarbonyl	COC(=O)c1ccc(N(C)C)[nH]1	COC(=O)c1c[c]c(N(C)C)[nH]1 + [H]	500
hydroxymethyl	CN(C)c1ccc(CO)[nH]1	CN(C)c1[c]cc(CO)[nH]1 + [H]	500
trifluoromethoxy	CN(C)c1ccc(OC(F)(F)F)[nH]1	CN(C)c1[c]cc(OC(F)(F)F)[nH]1 + [H]	501
trifluoromethyl	CN(C)c1ccc(C(F)(F)F)[nH]1	CN(C)c1[c]cc(C(F)(F)F)[nH]1 + [H]	502
cyano	CN(C)c1ccc(C#N)[nH]1	CN(C)c1[c]cc(C#N)[nH]1 + [H]	503